Computed isomers (gas phase, 298.15 K)

**C10H10N2O3S (±1.1 kJ/mol)**

isomer,ΔH relative to the lowest isomer listed (kJ/mol)
CS[C@H]1C(=O)N[C@@H]1c1ccc([N+](=O)[O-])cc1,0
CS[C@H]1C(=O)N[C@H]1c1ccc([N+](=O)[O-])cc1,3

**C12H21NO3 (±1.1 kJ/mol)**

isomer,ΔH relative to the lowest isomer listed (kJ/mol)
CC[C@]12C[C@H](CN)O[C@H]1CCC[C@@H]2C(=O)O,0
CC[C@]12C[C@@H](CN)O[C@H]1CCC[C@H]2C(=O)O,2
CC[C@]12C[C@H](CN)O[C@H]1CCC[C@H]2C(=O)O,4
CC[C@]12C[C@H](CN)O[C@@H]1CCC[C@H]2C(=O)O,25

**C14H13NO2S (±1.2 kJ/mol)**

isomer,ΔH relative to the lowest isomer listed (kJ/mol)
O=C(CCc1ccccc1)O/N=C\c1cccs1,0
O=C(CCc1ccccc1)O/N=C/c1cccs1,6

**C14H21F3N2O2 (±1.3 kJ/mol)**

isomer,ΔH relative to the lowest isomer listed (kJ/mol)
O=C(OC1C[C@H]2CCCC[C@@H]2C1)[C@@H]1CN(C(F)(F)F)CN1,0
O=C(OC1C[C@H]2CCCC[C@@H]2C1)[C@H]1CN(C(F)(F)F)CN1,0
O=C(O[C@@H]1C[C@@H]2CCCC[C@@H]2C1)[C@H]1CN(C(F)(F)F)CN1,4
O=C(O[C@H]1C[C@@H]2CCCC[C@@H]2C1)[C@H]1CN(C(F)(F)F)CN1,4

**C8H15NO3 (±2 kJ/mol)**

isomer,ΔH relative to the lowest isomer listed (kJ/mol)
CC(=O)NC[C@H](C)COC(C)=O,0
CCC/C(=N\CCC(=O)O)OC,76
CO/C(CCC(C)=O)=N/CCO,145
CO/C(CC(C)=O)=N/CCCO,159

**C10H13NO4 (±1 kJ/mol)**

isomer,ΔH relative to the lowest isomer listed (kJ/mol)
CO/C(Cc1ccco1)=N/CCC(=O)O,0
CO/C(Cc1ccco1)=N\CCC(=O)O,16